Acidities (computed, gas phase, 298.15 K, machine-learned potential, ±0.4 kcal/mol)

**NC#[N+][O-]**

ion formed: atom, deprotonation enthalpy (kcal/mol)
[NH-]C#[N+][O-]: N, 343.8

**O=C(O)CC#[N+][O-]**

O=C([O-])CC#[N+][O-]: O, 327.5
O=C(O)[CH-]C#[N+][O-]: C, 335.1

**[O-][N+]#CB(O)O**

[O-][N+]#CB([O-])O: O, 337.4